## Reaction thermochemistry (calculated, isolated molecules, 298.15 K, ±3 kJ/mol)

{"reaction": "CC(CS(C)(=O)=O)C(C)(C)C + methane (C) ⇌ ethane (CC) + CC(C)C(C)CS(C)(=O)=O", "type": "exchange of groups with methane", "heat_of_reaction_kj_per_mol": 16.7, "gibbs_energy_of_reaction_kj_per_mol": 10.2}